Calculated forces (±0.009 eV/Å), one bond to hydrogen stretched or pressed. Atoms in the order of the SMILES, hydrogens last

molecule	bond	relaxed length (Å)	length (Å)	force on H, away from its neighbour (eV/Å)	energy above the relaxed shape (eV)
C=C/C=C\C=N\c1ccc(N)cc1	C5–H19	1.094	1.006	3.697	0.151